Reaction energies, calculated (isolated molecules, 298.15 K, ±0.9 kcal/mol):

| reaction | type | ΔH (kcal/mol) | ΔG (kcal/mol) |
| --- | --- | --- | --- |
| COP(=O)(OC)c1ccc(C(=O)O)c(Cl)c1 + Cl = COP(=O)(OC)c1ccc(C(=O)O)cc1 + ClCl | reverse of the chlorination of the aromatic ring | 23.5 | 22.8 |
| COP(=O)(OC)c1ccc(C(=O)O)cc1Cl + Cl = COP(=O)(OC)c1ccc(C(=O)O)cc1 + ClCl | reverse of the chlorination of the aromatic ring | 26.5 | 25.8 |
| COP(=O)(OC)c1ccc(C)cc1 + O=CO = COP(=O)(OC)c1ccc(C(=O)O)cc1 + C | reverse of the exchange of groups with methane | -8.9 | -6.0 |
| COP(=O)(OCCl)c1ccc(C(=O)O)cc1 + Cl = COP(=O)(OC)c1ccc(C(=O)O)cc1 + ClCl | reverse of the chlorination of a saturated carbon | 29.0 | 27.8 |
| COP(=O)(OC)c1ccccc1 + O=C=O = COP(=O)(OC)c1ccc(C(=O)O)cc1 | reverse of the loss of carbon dioxide | 4.7 | 15.5 |
| COC(=O)c1ccc(P(=O)(OC)OC)cc1 + O = COP(=O)(OC)c1ccc(C(=O)O)cc1 + CO | reverse of the esterification with methanol | 5.1 | 3.8 |
| COP(=O)(OC)c1ccc(C(=O)O)cc1[N+](=O)[O-] + O = COP(=O)(OC)c1ccc(C(=O)O)cc1 + O[N+](=O)[O-] | reverse of the nitration of the aromatic ring with nitric acid | 23.0 | 20.8 |
| COP(=O)(OC)c1ccc(C(=O)O)c([N+](=O)[O-])c1 + O = COP(=O)(OC)c1ccc(C(=O)O)cc1 + O[N+](=O)[O-] | reverse of the nitration of the aromatic ring with nitric acid | 22.0 | 20.3 |
| COP(=O)(OC)c1ccc(C(C)C)c([N+](=O)[O-])c1 + O = COP(=O)(OC)c1ccc(C(C)C)cc1 + O[N+](=O)[O-] | reverse of the nitration of the aromatic ring with nitric acid | 26.9 | 25.2 |
| COP(=O)(OC)c1ccc(C(C)(C)Cl)cc1 + Cl = COP(=O)(OC)c1ccc(C(C)C)cc1 + ClCl | reverse of the chlorination of a saturated carbon | 30.8 | 29.5 |
| CCC + COP(=O)(OC)c1ccc(C)cc1 = COP(=O)(OC)c1ccc(C(C)C)cc1 + C | reverse of the exchange of groups with methane | -3.8 | -1.1 |
| COP(=O)(OC)c1ccc(C(C)C)cc1[N+](=O)[O-] + O = COP(=O)(OC)c1ccc(C(C)C)cc1 + O[N+](=O)[O-] | reverse of the nitration of the aromatic ring with nitric acid | 24.9 | 23.3 |
| CO + COP(=O)(O)c1ccc(C(C)C)cc1 = COP(=O)(OC)c1ccc(C(C)C)cc1 + O | reverse of the hydrolysis of the phosphate | -3.2 | -2.1 |
| COP(=O)(OC)c1ccc(C(C)C)cc1Cl + Cl = COP(=O)(OC)c1ccc(C(C)C)cc1 + ClCl | reverse of the chlorination of the aromatic ring | 27.6 | 26.8 |
| CC + CCc1ccc(P(=O)(OC)OC)cc1 = COP(=O)(OC)c1ccc(C(C)C)cc1 + C | reverse of the exchange of groups with methane | -3.8 | -2.5 |
| COP(=O)(OC)c1ccc(C(C)C)c(Cl)c1 + Cl = COP(=O)(OC)c1ccc(C(C)C)cc1 + ClCl | reverse of the chlorination of the aromatic ring | 29.0 | 28.0 |